# Calculated heats of reaction (gas phase, 298.15 K, ±0.02 to 0.05 eV)

reaction: type; heat of reaction (eV); Gibbs energy of reaction (eV)
Cc1nnc(S(=O)(=O)Nc2ccc3ccccc3c2)[nH]1 + chlorine, ClCl -> Cc1nnc(S(=O)(=O)Nc2ccc3cccc(Cl)c3c2)[nH]1 + hydrogen chloride, Cl: chlorination of the aromatic ring; -1.246; -1.214
Cc1nnc(S(=O)(=O)Nc2ccc3ccccc3c2)[nH]1 + nitric acid, O[N+](=O)[O-] -> Cc1nnc(S(=O)(=O)Nc2cc([N+](=O)[O-])c3ccccc3c2)[nH]1 + water, O: nitration of the aromatic ring with nitric acid; -1.107; -1.040
Cc1nnc(S(=O)(=O)Nc2ccc3ccccc3c2)[nH]1 + nitric acid, O[N+](=O)[O-] -> Cc1nnc(S(=O)(=O)Nc2ccc3c([N+](=O)[O-])cccc3c2)[nH]1 + water, O: nitration of the aromatic ring with nitric acid; -1.140; -1.068
Cc1nnc(S(=O)(=O)Nc2ccc3ccccc3c2)[nH]1 + chlorine, ClCl -> O=S(=O)(Nc1ccc2ccccc2c1)c1nnc(CCl)[nH]1 + hydrogen chloride, Cl: chlorination of a saturated carbon; -1.073; -1.021
Cc1nnc(S(=O)(=O)Nc2ccc3ccccc3c2)[nH]1 + chlorine, ClCl -> Cc1nnc(S(=O)(=O)Nc2ccc3cc(Cl)ccc3c2)[nH]1 + hydrogen chloride, Cl: chlorination of the aromatic ring; -1.267; -1.240
NCCOC(=O)c1cccc(Cl)c1 + methane, C -> Cc1cccc(Cl)c1 + NCCOC=O: exchange of groups with methane; 0.404; 0.270
NCCOC(=O)c1cccc(Cl)c1 + chlorine, ClCl -> NC(Cl)COC(=O)c1cccc(Cl)c1 + hydrogen chloride, Cl: chlorination of a saturated carbon; -1.510; -1.447
NCCOC(=O)c1cccc(Cl)c1 + water, O -> ethanolamine, NCCO + O=C(O)c1cccc(Cl)c1: hydrolysis of the C(=O)-O bond; 0.130; 0.077
NCCOC(=O)c1cccc(Cl)c1 + methane, C -> CCOC(=O)c1cccc(Cl)c1 + methylamine, CN: exchange of groups with methane; 0.197; 0.105
NCCOC(=O)c1cccc(Cl)c1 + chlorine, ClCl -> NCCOC(=O)c1cc(Cl)ccc1Cl + hydrogen chloride, Cl: chlorination of the aromatic ring; -1.045; -1.014
NCCOC(=O)c1cccc(Cl)c1 + chlorine, ClCl -> NCC(Cl)OC(=O)c1cccc(Cl)c1 + hydrogen chloride, Cl: chlorination of a saturated carbon; -1.332; -1.288
NCCOC(=O)c1cccc(Cl)c1 + nitric acid, O[N+](=O)[O-] -> NCCOC(=O)c1cc(Cl)cc([N+](=O)[O-])c1 + water, O: nitration of the aromatic ring with nitric acid; -1.224; -1.157
NCCOC(=O)c1cccc(Cl)c1 + chlorine, ClCl -> NCCOC(=O)c1cccc(Cl)c1Cl + hydrogen chloride, Cl: chlorination of the aromatic ring; -0.973; -0.938
CNc1cc[nH]c1SC1CCNCC1S(N)(=O)=O + nitric acid, O[N+](=O)[O-] -> CNc1cc([N+](=O)[O-])[nH]c1SC1CCNCC1S(N)(=O)=O + water, O: nitration of the aromatic ring with nitric acid; -1.277; -1.219
CNc1cc[nH]c1SC1CCNCC1S(N)(=O)=O + chlorine, ClCl -> CNc1cc[nH]c1SC1C(Cl)CNCC1S(N)(=O)=O + hydrogen chloride, Cl: chlorination of a saturated carbon; -1.385; -1.337
CNc1cc[nH]c1SC1CCNCC1S(N)(=O)=O + nitric acid, O[N+](=O)[O-] -> CNc1c([N+](=O)[O-])c[nH]c1SC1CCNCC1S(N)(=O)=O + water, O: nitration of the aromatic ring with nitric acid; -1.331; -1.268
CNc1cc[nH]c1SC1CCNCC1S(N)(=O)=O + chlorine, ClCl -> CNc1c(Cl)c[nH]c1SC1CCNCC1S(N)(=O)=O + hydrogen chloride, Cl: chlorination of the aromatic ring; -1.129; -1.147
CNc1cc[nH]c1SC1CCNCC1S(N)(=O)=O + hydrogen peroxide, OO -> CNc1cc[nH]c1S(=O)C1CCNCC1S(N)(=O)=O + water, O: oxidation of the sulfur atom with hydrogen peroxide; -2.169; -2.120
CNc1cc[nH]c1SC1CCNCC1S(N)(=O)=O + chlorine, ClCl -> CNc1cc(Cl)[nH]c1SC1CCNCC1S(N)(=O)=O + hydrogen chloride, Cl: chlorination of the aromatic ring; -1.197; -1.167
CNc1cc[nH]c1SC1CCNCC1S(N)(=O)=O + chlorine, ClCl -> NS(=O)(=O)C1CNCCC1Sc1[nH]ccc1NCCl + hydrogen chloride, Cl: chlorination of a saturated carbon; -1.432; -1.407
CC(=O)OCC(CCF)C(F)(F)F + water, O -> acetic acid, CC(=O)O + OCC(CCF)C(F)(F)F: hydrolysis of the C(=O)-O bond; 0.127; 0.057
CC(=O)OCC(CCF)C(F)(F)F + methane, C -> CC(=O)OCCCCF + CC(F)(F)F: exchange of groups with methane; 0.025; -0.063
CC(=O)OCC(CCF)C(F)(F)F + chlorine, ClCl -> CC(=O)OCC(C(Cl)CF)C(F)(F)F + hydrogen chloride, Cl: chlorination of a saturated carbon; -1.057; -1.028
CC(=O)OCC(CCF)C(F)(F)F + chlorine, ClCl -> CC(=O)OCC(Cl)(CCF)C(F)(F)F + hydrogen chloride, Cl: chlorination of a saturated carbon; -1.030; -0.978
NC(=O)C1CC(=O)N(N)C1 + water, O -> ammonia, N + NN1CC(C(=O)O)CC1=O: hydrolysis of the C(=O)-N bond; 0.050; 0.072
NC(=O)C1CC(=O)N(N)C1 + chlorine, ClCl -> NC(=O)C1(Cl)CC(=O)N(N)C1 + hydrogen chloride, Cl: chlorination of a saturated carbon; -1.295; -1.248
NC(=O)C1CC(=O)N(N)C1 + chlorine, ClCl -> NC(=O)C1CC(=O)N(N)C1Cl + hydrogen chloride, Cl: chlorination of a saturated carbon; -1.388; -1.346
NC(=O)C1CC(=O)N(N)C1 + methane, C -> CC1CC(=O)N(N)C1 + formamide, NC=O: exchange of groups with methane; 0.312; 0.227
CCOC(O)C(F)CC(C)(F)ONc1nc2cncnc2s1 -> CCOC=C(F)CC(C)(F)ONc1nc2cncnc2s1 + water, O: loss of water; 0.693; 0.129
CCOC(O)C(F)CC(C)(F)ONc1nc2cncnc2s1 + chlorine, ClCl -> CCOC(O)C(F)CC(F)(CCl)ONc1nc2cncnc2s1 + hydrogen chloride, Cl: chlorination of a saturated carbon; -0.949; -0.985
CCOC(O)C(F)CC(C)(F)ONc1nc2cncnc2s1 -> CCOC(=O)C(F)CC(C)(F)ONc1nc2cncnc2s1 + hydrogen, [H][H]: loss of hydrogen from the alcohol; 0.303; -0.120
CCOC(O)C(F)CC(C)(F)ONc1nc2cncnc2s1 + chlorine, ClCl -> CCOC(O)C(F)CC(C)(F)ONc1nc2cnc(Cl)nc2s1 + hydrogen chloride, Cl: chlorination of the aromatic ring; -1.033; -1.049
CCOC(O)C(F)CC(C)(F)ONc1nc2cncnc2s1 + methane, C -> ethane, CC + CCOC(O)C(F)CC(F)ONc1nc2cncnc2s1: exchange of groups with methane; 0.383; 0.252
CCOC(O)C(F)CC(C)(F)ONc1nc2cncnc2s1 + nitric acid, O[N+](=O)[O-] -> CCOC(O)C(F)CC(C)(F)ONc1nc2cnc([N+](=O)[O-])nc2s1 + water, O: nitration of the aromatic ring with nitric acid; -0.974; -0.952
CCOC(O)C(F)CC(C)(F)ONc1nc2cncnc2s1 + nitric acid, O[N+](=O)[O-] -> CCOC(O)C(F)CC(C)(F)ONc1nc2c([N+](=O)[O-])ncnc2s1 + water, O: nitration of the aromatic ring with nitric acid; -0.874; -0.826
CCOC(O)C(F)CC(C)(F)ONc1nc2cncnc2s1 + methane, C -> CC(F)ONc1nc2cncnc2s1 + CCOC(O)C(F)CC: exchange of groups with methane; 0.395; 0.135
CC(C)c1ccc2nc(CO)[nH]c2c1 + chlorine, ClCl -> CC(C)c1ccc2nc(CO)[nH]c2c1Cl + hydrogen chloride, Cl: chlorination of the aromatic ring; -1.281; -1.255
CC(C)c1ccc2nc(CO)[nH]c2c1 + chlorine, ClCl -> CC(C)c1ccc2nc(C(O)Cl)[nH]c2c1 + hydrogen chloride, Cl: chlorination of a saturated carbon; -1.440; -1.396
CC(C)c1ccc2nc(CO)[nH]c2c1 + methane, C -> ethane, CC + CCc1ccc2nc(CO)[nH]c2c1: exchange of groups with methane; 0.170; 0.113
CC(C)c1ccc2nc(CO)[nH]c2c1 + chlorine, ClCl -> CC(CCl)c1ccc2nc(CO)[nH]c2c1 + hydrogen chloride, Cl: chlorination of a saturated carbon; -1.256; -1.244
CC(C)c1ccc2nc(CO)[nH]c2c1 + nitric acid, O[N+](=O)[O-] -> CC(C)c1cc([N+](=O)[O-])c2nc(CO)[nH]c2c1 + water, O: nitration of the aromatic ring with nitric acid; -1.166; -1.118
CC(C)c1ccc2nc(CO)[nH]c2c1 -> CC(C)c1ccc2nc(C=O)[nH]c2c1 + hydrogen, [H][H]: loss of hydrogen from the alcohol; 0.663; 0.305
CC(C)c1ccc2nc(CO)[nH]c2c1 + chlorine, ClCl -> CC(C)c1cc2[nH]c(CO)nc2cc1Cl + hydrogen chloride, Cl: chlorination of the aromatic ring; -1.246; -1.210
CC(C)c1ccc2nc(CO)[nH]c2c1 + nitric acid, O[N+](=O)[O-] -> CC(C)c1ccc2nc(CO)[nH]c2c1[N+](=O)[O-] + water, O: nitration of the aromatic ring with nitric acid; -1.265; -1.173
C=CCCCCN(C)C + hydrogen bromide, Br -> CN(C)CCCCCCBr: addition of hydrogen bromide to the C=C bond; -0.727; -0.274
C=CCCCCN(C)C + hydrogen, [H][H] -> CCCCCCN(C)C: hydrogenation of the C=C bond; -1.291; -0.945
C=CCCCCN(C)C + hydrogen chloride, Cl -> CC(Cl)CCCCN(C)C: addition of hydrogen chloride to the C=C bond; -0.780; -0.301
C=CCCCCN(C)C + bromine, BrBr -> CN(C)CCCCC(Br)CBr: addition of bromine to the C=C bond; -1.261; -0.770
C=CCCCCN(C)C + water, O -> CN(C)CCCCCCO: addition of water to the C=C bond; -0.414; 0.133
C=CCCCCN(C)C + methane, C -> 1-butene, C=CCC + CCCN(C)C: exchange of groups with methane; 0.137; 0.020
C=CCCCCN(C)C + 1,3-butadiene, C=CC=C -> CN(C)CCCCC1CC=CCC1: Diels-Alder reaction with 1,3-butadiene; -1.698; -1.047
C=CCCCCN(C)C + hydrogen bromide, Br -> CC(Br)CCCCN(C)C: addition of hydrogen bromide to the C=C bond; -0.862; -0.372